Calculated enthalpies of isomers (gas phase, 298.15 K):

**C8H13NO2 (±0.2 kcal/mol)**

isomer	ΔH relative to the lowest isomer listed (kcal/mol)
CC(=O)C[C@H]1C[N@]1CC(C)=O	0.0
CC(=O)C[C@H]1C[N@@]1CC(C)=O	0.0

**C9H13BN4O8 (±0.9 kcal/mol)**

isomer	ΔH relative to the lowest isomer listed (kcal/mol)
CO[C@]1(C(N)=O)CO[C@@](C)(C(=O)Oc2nncn2B(O)O)O1	0.0
NN[C@H](OC(=O)c1ncc(O)cc1B(O)O)C(=O)OCNO	60.2

**C13H13ClO2 (±0.3 kcal/mol)**

isomer	ΔH relative to the lowest isomer listed (kcal/mol)
CC(=O)C/C=C\[C@H](C=O)c1ccc(Cl)cc1	0.0
CC(=O)C/C=C/[C@H](C=O)c1ccc(Cl)cc1	0.6

**C9H10F3O5P (±0.8 kcal/mol)**

isomer	ΔH relative to the lowest isomer listed (kcal/mol)
O=P(O)(O)OC[C@H](O)c1ccc(C(F)(F)F)cc1	0.0
O=P(O)(O)O[C@H](CO)c1ccc(C(F)(F)F)cc1	0.3

**C17H24N2O (±0.3 kcal/mol)**

isomer	ΔH relative to the lowest isomer listed (kcal/mol)
O=C(Nc1ccccc1)[C@H]1CC[C@@H]2CCCN[C@H]2CC1	0.0
O=C(Nc1ccccc1)[C@H]1CC[C@H]2CCCN[C@@H]2CC1	0.4
O=C(Nc1ccccc1)[C@H]1CC[C@@H]2CCCN[C@@H]2CC1	0.9
O=C(Nc1ccccc1)[C@H]1CC[C@H]2CCCN[C@H]2CC1	3.9

**C5H8N2S (±0.18 kcal/mol)**

isomer	ΔH relative to the lowest isomer listed (kcal/mol)
CN(/C=C/C#N)CS	0.0
CN(/C=C\C#N)CS	0.3

**C6H10F2N2 (±0.5 kcal/mol)**

isomer	ΔH relative to the lowest isomer listed (kcal/mol)
CC[C@](N)(C#N)CC(F)F	0.0
CN(C)/C=C/C=N/C(F)F	21.8
CN(C)/N=C/C=C/C(F)F	42.2

**C14H11NO3 (±0.8 kcal/mol)**

isomer	ΔH relative to the lowest isomer listed (kcal/mol)
N#Cc1ccc(CC(=O)[C@H](O)c2ccco2)cc1	0.0
O=[N+]([O-])c1ccc([C@H]2O[C@@H]2c2ccccc2)cc1	60.7
O=[N+]([O-])c1ccc([C@H]2C=C(c3ccco3)C2)cc1	81.2
O=[N+]([O-])c1ccc([C@@H]2[C@H]3[C@H](c4ccco4)[C@@H]23)cc1	101.5